Geometry and vibrations (computed, isolated molecules, Å, at the energy minimum)

**C=Cc1cc(C=O)no1, C6H5NO2**

14
C=Cc1cc(C=O)no1 C6H5NO2
H 0.7764 -2.4601 0.3684
H 1.1295 -3.2956 -1.8976
C -0.0832 0.1549 0.9931
C 0.7966 -2.2831 -1.7308
H -1.1564 3.5108 0.8507
C 0.6032 -1.8266 -0.4904
C 0.1580 -0.4825 -0.1831
O -0.0832 0.3615 -1.2145
C -0.8849 2.6063 1.4136
C -0.4885 1.4507 0.5881
H 0.0087 -0.2244 1.9934
N -0.4911 1.5809 -0.7185
O -0.9098 2.5631 2.6209
H 0.6249 -1.6558 -2.5932

Frequencies (harmonic, cm-1): 72, 137, 142, 201, 231, 336, 468, 502, 573, 654, 666, 754, 776, 831, 956, 976, 1002, 1008, 1013, 1026, 1043, 1144, 1314, 1326, 1386, 1431, 1485, 1506, 1599, 1698, 1761, 2998, 3166, 3194, 3264, 3289
Zero-point energy: 62.8 kcal/mol
Entropy at 298.15 K (vibrations below 60 cm^-1 counted as 60): 368.5 J/(mol K)
Rotational constants (GHz): 5.997, 0.923, 0.800

**OCCO/N=C\n1c(B(O)O)cnc1COc1cnon1, C9H12BN5O6**

33
OCCO/N=C\n1c(B(O)O)cnc1COc1cnon1 C9H12BN5O6
H -0.0346 -2.9933 -2.3097
O 1.9478 -4.0777 -1.0211
C -0.3102 -3.1733 -1.2694
H 0.2789 -5.2023 -1.0324
H 2.0791 0.1028 0.1893
C -1.1516 1.4106 2.2237
C 1.0945 -0.3265 0.1027
H -2.3689 -0.1508 -1.3179
N 0.2154 2.5575 -1.5539
H 0.4588 -4.2178 0.4245
H -1.3516 -3.4850 -1.2125
C -1.1576 0.7091 0.2156
N 0.9914 -1.4150 -0.5545
O -1.9692 1.7561 -1.7986
H -1.5389 1.8882 3.1090
O 0.7910 3.7839 -1.8162
H 2.1731 -3.1543 -0.8712
C -1.5230 0.5216 -1.2211
H 3.0009 -0.1099 3.3869
C -1.2581 4.0242 -2.3509
H -0.6801 0.1378 -1.7907
O -0.2978 -1.9323 -0.5503
N -0.1317 4.6667 -2.3049
B 1.2329 0.6136 3.0746
C -1.0373 2.6998 -1.8809
H -2.1647 4.4854 -2.6973
N 0.0419 0.3362 0.7542
O 1.1828 1.1014 4.3465
C 0.5910 -4.2261 -0.6625
O 2.3518 -0.0552 2.6817
C 0.0710 0.8008 2.0686
N -1.9014 1.3560 1.0813
H 0.3744 1.5678 4.5573

Frequencies (harmonic, cm-1): 14, 22, 31, 34, 45, 63, 76, 94, 108, 131, 152, 186, 200, 213, 255, 293, 320, 328, 348, 372, 393, 457, 486, 494, 514, 531, 556, 563, 610, 619, 632, 651, 694, 699, 709, 715, 783, 816, 865, 865, 866, 889, 890, 918, 930, 972, 987, 1004, 1005, 1024, 1034, 1053, 1081, 1089, 1114, 1141, 1182, 1210, 1218, 1244, 1273, 1301, 1303, 1325, 1356, 1383, 1389, 1405, 1409, 1425, 1457, 1462, 1470, 1482, 1484, 1503, 1510, 1526, 1587, 1633, 1687, 3014, 3054, 3095, 3098, 3125, 3165, 3233, 3248, 3285, 3791, 3852, 3894
Zero-point energy: 153.0 kcal/mol
Entropy at 298.15 K (vibrations below 60 cm^-1 counted as 60): 610.8 J/(mol K)
Rotational constants (GHz): 0.352, 0.224, 0.167